## Calculated isomers (gas phase, 298.15 K)

### C10H11NO (±0.9 kJ/mol)

isomer,relative enthalpy (kJ/mol)
C#C/C=C/C=C\C=C\NC(C)=O,5
C#C/C=C/C=C/C=C/NC(C)=O,0
C#C/C=C/C=C/C=C\NC(C)=O,3
C#C/C=C/C=C\C=C/NC(C)=O,9

### C16H16O (±3 kJ/mol)

isomer,relative enthalpy (kJ/mol)
c1ccc(Oc2cccc(C3CCC3)c2)cc1,49
C(/Cc1ccccc1)=C(\c1ccco1)C1CC1,130
Cc1ccc([C@H](c2ccccc2)[C@H]2CO2)cc1,49
OC/C=C/c1cccc(Cc2ccccc2)c1,0
c1ccc(C[C@H]2O[C@@H]2Cc2ccccc2)cc1,38
C1=C(Cc2ccccc2)[C@H](c2ccco2)CC1,37
c1ccc(Oc2cccc(CC3CC3)c2)cc1,58

### C17H22O (±1.2 kJ/mol)

isomer,relative enthalpy (kJ/mol)
C=C[C@@H](C[C@@H](C=C)C1CC1)c1ccc(OC)cc1,0
C=C[C@H](C[C@@H](C=C)C1CC1)c1ccc(OC)cc1,4

### C11H11N7O3 (±1.3 kJ/mol)

isomer,relative enthalpy (kJ/mol)
O=C(c1ccnn1C(=O)c1c[nH]nn1)N(/C=N/O)C1CC1,0
O=C(c1ccnn1C(=O)c1c[nH]nn1)N(/C=N\O)C1CC1,9

### C9H13OPS (±0.9 kJ/mol)

isomer,relative enthalpy (kJ/mol)
C[S@](=O)[P@@H]CCc1ccccc1,0
C[S@](=O)[P@H]CCc1ccccc1,2

### C11H12F2O (±1 kJ/mol)

isomer,relative enthalpy (kJ/mol)
Cc1ccc([C@H](O)/C=C\C(F)F)cc1,8
Cc1ccc([C@H](O)/C=C/C(F)F)cc1,0